Proton affinities, calculated (gas phase, 298.15 K, ±2 kJ/mol)

**N#CC(O)Cc1ccncc1**

ion formed: atom, proton affinity (kJ/mol)
N#CC(O)Cc1cc[nH+]cc1: N, 942
[NH+]#CC(O)Cc1ccncc1: N, 778
N#CC([OH2+])Cc1ccncc1: O, 730

**NCc1ccc2cccc(C(N)=O)c2c1**

NC(=O)c1cccc2ccc(C[NH3+])cc12: N, 944
NCc1ccc2cccc(C(N)=[OH+])c2c1: O, 919

**C#CC(O)C(=O)OCC1CC1**

C#CC(O)C(=[OH+])OCC1CC1: O, 817
C#CC(O)C(=O)[OH+]CC1CC1: O, 776

**CCCCCCCCN**

CCCCCCCC[NH3+]: N, 927

**C#CCC=NCC1CC1**

C#CCC=[NH+]CC1CC1: N, 957

**O=C1C([SiH3])CCC1C(F)(F)F**

[OH+]=C1C([SiH3])CCC1C(F)(F)F: O, 828